Enthalpies of isomers, computed (isolated molecules, 298.15 K)

C11H16SSi (±2 kJ/mol):

isomer: relative enthalpy (kJ/mol)
- C[Si](C)(C)[C@@H]1[C@H]2[C@H](c3cccs3)[C@H]21: 77.3
- C[Si](C)(C)C1=C[C@H](c2cccs2)C1: 0.0

C7H7F3N4 (±3 kJ/mol):

- FC(F)(F)[C@H]1Cc2cnnnc2CN1: 108.5
- FC(F)(F)c1nnc2c(n1)NCCC2: 0.0

C5H9ClN2O (±1.7 kJ/mol):

- O/N=C/[C@H]1CCN[C@H]1Cl: 215.6
- N#C[C@](N)(CCl)CCO: 99.3
- C/N=C(\CCCl)C(N)=O: 41.9
- NC(=O)[C@]1(Cl)CCCN1: 0.0

C9H14N4O (±3 kJ/mol):

- c1nnnn1CC[C@H]1C[C@@H]2CCO[C@@H]21: 289.8
- N#C[C@H]1CCC[C@H]2NCN(/C=N\O)[C@@H]12: 248.9
- CN(C)NC(=O)Nc1ccc(N)cc1: 91.1
- CC(=O)Nc1ncc(C(C)(C)C)nn1: 90.9
- CC(C)NC(=O)c1ccc(NN)nc1: 78.1
- O=C(N[C@H]1CCCCN1)n1ccnc1: 25.8
- O=C(Nc1cnc[nH]1)NC1CCCC1: 0.0

C12H22N4 (±1.1 kJ/mol):

- CN(C)[C@H]1CCNC[C@H]1CCc1cn[nH]c1: 2.8
- CN(C)[C@H]1CCNC[C@@H]1CCc1cn[nH]c1: 0.0

C15H21N3O2 (±4 kJ/mol):

- CN(C)c1ccc(/N=C/[C@]2(/C=N/O)CCCCO2)cc1: 330.4
- CC[C@H]1C[C@@H](C)C[C@H](OCc2cncc3nnoc23)C1: 229.5
- OC[C@]12CCC[C@H](/N=N/c3ccncc3)[C@H]1CCOC2: 218.5
- CCOc1cc(C(=O)[C@H]2CC[C@H]3NCC[C@H]3C2)cnn1: 182.4
- CC(=O)N1CCC[C@H](NCc2cccc(/C=N/O)c2)C1: 177.7
- COC(=O)[C@H]1[C@@H](/C=N/c2ccccc2)CCC[C@H]1NN: 157.5
- O=C(CNC[C@]12CCNC[C@H]1CO2)Nc1ccccc1: 151.7
- c1coc(CCC[C@H]2CCC[C@@H]2NCc2ncco2)n1: 149.9
- O=C(N[C@H]1NC[C@H]2CCN(CCO)[C@H]21)c1ccccc1: 53.4
- O=C(N[C@H]1NCCC[C@H]1CO)[C@@H]1Cc2ccncc2C1: 21.6
- CC(=O)Cc1ccccc1NCN1CCC[C@H]1C(N)=O: 10.0
- O=C(Nc1cccnc1)N[C@H]1CC[C@@H]2CCOC[C@H]2C1: 0.0

C13H28N2OS (±1.1 kJ/mol):

- CS[C@H]1[C@H](N(C)C)CCC[C@@]1(CCO)N(C)C: 11.1
- CS[C@H]1[C@@H](N(C)C)CCC[C@@]1(CCO)N(C)C: 5.1
- CS[C@H]1[C@@H](N(C)C)CCC[C@]1(CCO)N(C)C: 0.5
- CS[C@H]1[C@H](N(C)C)CCC[C@]1(CCO)N(C)C: 0.0

C7H14N6O3Si (±1.1 kJ/mol):

- C[Si](C)(C)COC(=O)n1nnnc1/C(N)=N\O: 16.6
- C[Si](C)(C)COC(=O)n1nnnc1/C(N)=N/O: 0.0